Computed electron affinities of radicals (isolated molecules, 298.15 K, ±0.7 kcal/mol)

{"radical": "[CH2]C(=O)c1ccc2cc(-c3ccccc3)oc2c1", "anion": "[CH2-]C(=O)c1ccc2cc(-c3ccccc3)oc2c1", "electron_affinity_kcal_per_mol": 49.9}
{"radical": "[O]N=CC#Cc1cnc(OC(=O)c2ccc3cnncc3c2)s1", "anion": "O=C(Oc1ncc(C#CC=N[O-])s1)c1ccc2cnncc2c1", "electron_affinity_kcal_per_mol": 55.9}